Relaxed molecules: calculated positions (bohr); atoms in the order of the SMILES, hydrogens last

O=C(/C=C\[C@H](O)F)[C@H]1CO1

atom,x (bohr),y (bohr),z (bohr)
O1,1.317,-2.148,-2.250
C2,-0.483,-0.992,-1.391
C3,-0.386,1.690,-0.611
C4,1.651,2.865,0.323
C5,4.202,1.700,0.883
O6,5.431,0.737,-1.164
F7,3.811,-0.177,2.695
C8,-2.948,-2.332,-1.109
C9,-4.311,-2.122,1.300
O10,-5.155,-0.804,-0.883
H11,-2.144,2.719,-0.787
H12,1.468,4.845,0.805
H13,5.447,3.085,1.751
H14,4.262,-0.411,-1.998
H15,-3.138,-4.028,-2.235
H16,-3.532,-0.943,2.781
H17,-5.490,-3.684,1.889

C/C=N\CCCO

atom,x (bohr),y (bohr),z (bohr)
C1,-2.412,4.492,1.518
C2,0.027,3.096,1.880
N3,0.713,0.993,0.946
C4,-0.992,-0.415,-0.714
C5,-0.197,-3.176,-0.865
C6,2.525,-3.532,-1.718
O7,4.297,-2.857,0.163
H8,-2.001,6.422,0.933
H9,-3.643,3.628,0.124
H10,-3.415,4.612,3.314
H11,1.400,4.025,3.097
H12,-0.882,0.424,-2.601
H13,-2.954,-0.285,-0.087
H14,-0.435,-4.074,0.976
H15,-1.453,-4.136,-2.194
H16,2.868,-5.512,-2.163
H17,2.845,-2.443,-3.457
H18,3.710,-1.266,0.841

N#Cc1ccc(-c2ccc(C(=O)O)s2)cc1

atom,x (bohr),y (bohr),z (bohr)
N1,-0.694,-7.466,9.017
C2,-0.601,-6.042,7.358
C3,-0.492,-4.275,5.306
C4,0.543,-5.000,2.992
C5,0.632,-3.289,1.013
C6,-0.292,-0.832,1.308
C7,-0.220,0.985,-0.780
C8,-1.805,3.013,-1.176
C9,-1.217,4.363,-3.396
C10,0.810,3.355,-4.659
C11,1.863,4.332,-7.027
O12,1.059,6.146,-8.143
O13,3.854,2.964,-7.838
S14,2.005,0.756,-3.132
C15,-1.309,-0.122,3.644
C16,-1.420,-1.826,5.626
H17,1.252,-6.900,2.751
H18,1.397,-3.878,-0.789
H19,-3.365,3.465,0.057
H20,-2.219,5.999,-4.086
H21,4.408,3.739,-9.392
H22,-1.981,1.786,3.919
H23,-2.204,-1.271,7.428